A molecule relaxed and distorted: calculated positions (bohr); atoms in the order of the SMILES, hydrogens last

**CN(C)CC(=O)N(C)CN**

Relaxed:
25
positions
C 0.806 4.506 -0.719
N 1.639 2.612 1.093
C 3.748 3.564 2.568
C 2.384 0.303 -0.197
C 0.230 -0.929 -1.650
O 0.386 -1.219 -3.944
N -1.844 -1.690 -0.344
C -1.942 -1.876 2.388
C -3.792 -3.013 -1.797
N -3.171 -5.531 -2.632
H -0.809 3.804 -1.779
H 2.306 5.006 -2.069
H 0.239 6.203 0.295
H 5.405 3.994 1.388
H 3.183 5.288 3.541
H 4.298 2.169 3.976
H 3.108 -1.027 1.207
H 3.880 0.634 -1.595
H -0.694 -0.484 3.226
H -3.858 -1.464 3.018
H -1.435 -3.768 3.047
H -5.468 -3.089 -0.606
H -4.202 -1.879 -3.459
H -1.658 -5.446 -3.798
H -2.729 -6.665 -1.159

0.0373 hartree higher:
25
positions
C 1.130 4.645 -0.506
N 1.639 2.612 1.093
C 3.748 3.564 2.568
C 2.384 0.303 -0.197
C 0.230 -0.929 -1.650
O 0.386 -1.219 -3.944
N -1.844 -1.690 -0.344
C -1.942 -1.876 2.388
C -3.792 -3.013 -1.797
N -3.171 -5.531 -2.632
H -0.809 3.804 -1.779
H 2.306 5.006 -2.069
H 0.239 6.203 0.295
H 5.405 3.994 1.388
H 3.183 5.288 3.541
H 4.298 2.169 3.976
H 3.108 -1.027 1.207
H 3.880 0.634 -1.595
H -0.694 -0.484 3.226
H -3.858 -1.464 3.018
H -1.435 -3.768 3.047
H -5.468 -3.089 -0.606
H -4.202 -1.879 -3.459
H -1.658 -5.446 -3.798
H -2.729 -6.665 -1.159